Heats of reaction (computed, gas phase, 298.15 K, machine-learned potential, ±2 kJ/mol):

reaction: type, reaction enthalpy (kJ/mol)
CC(=O)N=CCN + ClCl → CC(=O)N=CC(N)Cl + Cl: chlorination of a saturated carbon, -137.4
CC(=O)N=CCN + [H][H] → CC(=O)NCCN: hydrogenation of the C=N bond, -140.3
CC(=O)N=CCN + C → CC=NC(C)=O + CN: exchange of groups with methane, 18.5
CC(=O)N=CCN + C → CC + NCC=NC=O: exchange of groups with methane, 43.4
CC(=O)N=CCN + ClCl → NCC=NC(=O)CCl + Cl: chlorination of a saturated carbon, -102.0
CC(=O)N=CCO + ClCl → CC(=O)N=CC(O)Cl + Cl: chlorination of a saturated carbon, -131.9
CC(=O)N=CCO + [H][H] → CC(=O)NCCO: hydrogenation of the C=N bond, -139.4
CC(=O)N=CCO + C → CC=NC(C)=O + CO: exchange of groups with methane, 24.9
CC(=O)N=CCO → CC(=O)N=CC=O + [H][H]: loss of hydrogen from the alcohol, 91.8
CC(=O)N=CCO + C → CC + O=CN=CCO: exchange of groups with methane, 44.8
CC(=O)N=CCO + ClCl → O=C(CCl)N=CCO + Cl: chlorination of a saturated carbon, -99.3
CC(=O)N=CCl + C → CC + O=CN=CCl: exchange of groups with methane, 47.3
CC(=O)N=CCl + [H][H] → CC(=O)NCCl: hydrogenation of the C=N bond, -132.7
CC(=O)N=CCl + ClCl → O=C(CCl)N=CCl + Cl: chlorination of a saturated carbon, -97.9
CC(=O)N=CN(C)C + C → CC + CN(C)C=NC=O: exchange of groups with methane, 40.7
CC(=O)N=CN(C)C + [H][H] → CC(=O)NCN(C)C: hydrogenation of the C=N bond, -74.0
CC(=O)N=CN(C)C + ClCl → CC(=O)N=CN(C)CCl + Cl: chlorination of a saturated carbon, -123.8
CC(=O)N=CN(C)C + ClCl → CN(C)C=NC(=O)CCl + Cl: chlorination of a saturated carbon, -106.1